Computed effects of one substituent (isolated molecules, 298.15 K, machine-learned potential, ±0.03 eV):

Bond dissociation enthalpy:

substituent: molecule; product; bond dissociation enthalpy (eV)
- vinyl: C=Cc1ccc(N=[N+]=[N-])cc1; C=Cc1c[c]c(N=[N+]=[N-])cc1 + [H]; 4.927
- methylthio: CSc1ccc(N=[N+]=[N-])cc1; CSc1c[c]c(N=[N+]=[N-])cc1 + [H]; 4.930
- H: [N-]=[N+]=Nc1ccccc1; [N-]=[N+]=Nc1[c]cccc1 + [H]; 4.931
- carbamoyl: [N-]=[N+]=Nc1ccc(C(N)=O)cc1; [N-]=[N+]=Nc1[c]cc(C(N)=O)cc1 + [H]; 4.934
- hydroxy: [N-]=[N+]=Nc1ccc(O)cc1; [N-]=[N+]=Nc1[c]cc(O)cc1 + [H]; 4.935
- mercapto: [N-]=[N+]=Nc1ccc(S)cc1; [N-]=[N+]=Nc1[c]cc(S)cc1 + [H]; 4.937
- carboxy: [N-]=[N+]=Nc1ccc(C(=O)O)cc1; [N-]=[N+]=Nc1[c]cc(C(=O)O)cc1 + [H]; 4.945
- methylsulfonyl: CS(=O)(=O)c1ccc(N=[N+]=[N-])cc1; CS(=O)(=O)c1c[c]c(N=[N+]=[N-])cc1 + [H]; 4.947

- methylthio: C=CC(NC(=O)c1ccccc1)SC; C=CC([NH])SC + O=[C]c1ccccc1; 4.176
- H: C=CCNC(=O)c1ccccc1; C=CC[NH] + O=[C]c1ccccc1; 4.178
- methylsulfonyl: C=CC(NC(=O)c1ccccc1)S(C)(=O)=O; C=CC([NH])S(C)(=O)=O + O=[C]c1ccccc1; 4.181
- phenyl: C=CC(NC(=O)c1ccccc1)c1ccccc1; C=CC([NH])c1ccccc1 + O=[C]c1ccccc1; 4.188
- ethyl: C=CC(CC)NC(=O)c1ccccc1; C=CC([NH])CC + O=[C]c1ccccc1; 4.191
- cyclopropyl: C=CC(NC(=O)c1ccccc1)C1CC1; C=CC([NH])C1CC1 + O=[C]c1ccccc1; 4.198
- acetoxy: C=CC(NC(=O)c1ccccc1)OC(C)=O; C=CC([NH])OC(C)=O + O=[C]c1ccccc1; 4.218
- carbamoyl: C=CC(NC(=O)c1ccccc1)C(N)=O; C=CC([NH])C(N)=O + O=[C]c1ccccc1; 4.219
- acetamido: C=CC(NC(C)=O)NC(=O)c1ccccc1; C=CC([NH])NC(C)=O + O=[C]c1ccccc1; 4.223
- trifluoromethyl: C=CC(NC(=O)c1ccccc1)C(F)(F)F; C=CC([NH])C(F)(F)F + O=[C]c1ccccc1; 4.226
- formyl: C=CC(C=O)NC(=O)c1ccccc1; C=CC([NH])C=O + O=[C]c1ccccc1; 4.249
- aminomethyl: C=CC(CN)NC(=O)c1ccccc1; C=CC([NH])CN + O=[C]c1ccccc1; 4.253

Proton affinity:

substituent: molecule; product; proton affinity (eV)
- nitro: CC(=O)Oc1ccc2nc([N+](=O)[O-])[nH]c2c1; CC(=O)Oc1ccc2[nH+]c([N+](=O)[O-])[nH]c2c1; 9.255
- carboxy: CC(=O)Oc1ccc2nc(C(=O)O)[nH]c2c1; CC(=O)Oc1ccc2[nH+]c(C(=O)O)[nH]c2c1; 9.633
- chloro: CC(=O)Oc1ccc2nc(Cl)[nH]c2c1; CC(=O)Oc1ccc2[nH+]c(Cl)[nH]c2c1; 9.656
- bromo: CC(=O)Oc1ccc2nc(Br)[nH]c2c1; CC(=O)Oc1ccc2[nH+]c(Br)[nH]c2c1; 9.708
- H: CC(=O)Oc1ccc2nc[nH]c2c1; CC(=O)Oc1ccc2[nH+]c[nH]c2c1; 9.888
- acetamido: CC(=O)Nc1nc2ccc(OC(C)=O)cc2[nH]1; CC(=O)Nc1[nH]c2cc(OC(C)=O)ccc2[nH+]1; 9.921
- acetoxy: CC(=O)Oc1ccc2nc(OC(C)=O)[nH]c2c1; CC(=O)Oc1ccc2[nH+]c(OC(C)=O)[nH]c2c1; 9.950
- vinyl: C=Cc1nc2ccc(OC(C)=O)cc2[nH]1; C=Cc1[nH]c2cc(OC(C)=O)ccc2[nH+]1; 10.019
- ethyl: CCc1nc2ccc(OC(C)=O)cc2[nH]1; CCc1[nH]c2cc(OC(C)=O)ccc2[nH+]1; 10.130
- isopropyl: CC(=O)Oc1ccc2nc(C(C)C)[nH]c2c1; CC(=O)Oc1ccc2[nH+]c(C(C)C)[nH]c2c1; 10.158
- aminomethyl: CC(=O)Oc1ccc2nc(CN)[nH]c2c1; CC(=O)Oc1ccc2[nH+]c(CN)[nH]c2c1; 10.165
- tert-butyl: CC(=O)Oc1ccc2nc(C(C)(C)C)[nH]c2c1; CC(=O)Oc1ccc2[nH+]c(C(C)(C)C)[nH]c2c1; 10.207